## Geometry, computed (gas phase, Å, at the energy minimum)

21
C7H12O2
H -1.6903 -1.8683 -1.2176
H 0.9061 2.1688 0.5013
H 0.7864 -0.7297 1.3438
H 0.5296 2.1739 -1.6783
H 1.7422 -0.5344 -0.9732
H -0.9995 -2.4413 1.5943
H -2.2252 -1.2416 1.1384
O 1.7135 1.9823 0.0096
C -0.8713 -1.6633 -0.5326
H 0.7068 -0.1876 -2.3528
H -0.8718 0.4384 2.9851
C -0.3193 -0.2207 -0.4846
C -1.2003 -1.5734 0.9722
O -0.6663 1.9004 1.6301
H -1.1161 0.4951 -0.7058
C -0.2086 -0.3830 1.0505
C 0.9104 0.0886 -1.3133
H -0.0641 -2.3732 -0.7153
C -0.6031 0.7342 1.9550
C 1.3356 1.5469 -1.2829
H 2.2053 1.6879 -1.9237
SMILES: O=C[C@H]1CC[C@@H]1CCO